**Calculated bond strengths (isolated molecules, 298.15 K, ±2 kJ/mol)**

CC(C)c1nc(C2CC2)cs1

bond	radicals formed	bond dissociation enthalpy (kJ/mol)
C-H	CC(C)c1nc(C2CC2)[c]s1 + hydrogen atom ([H])	496
C-C	CC(C)c1n[c]cs1 + [CH]1CC1	488
C-H	CC(C)c1nc(C2[CH]C2)cs1 + hydrogen atom ([H])	456
C-C	isopropyl radical (C[CH]C) + [c]1nc(C2CC2)cs1	429
C-H	[CH2]C(C)c1nc(C2CC2)cs1 + hydrogen atom ([H])	426
C-H	CC(C)c1nc([C]2CC2)cs1 + hydrogen atom ([H])	420
C-H	C[C](C)c1nc(C2CC2)cs1 + hydrogen atom ([H])	346
C-C	methyl radical ([CH3]) + C[CH]c1nc(C2CC2)cs1	313

CC(C)c1nc(CN)cs1

bond	radicals formed	bond dissociation enthalpy (kJ/mol)
C-H	CC(C)c1nc(CN)[c]s1 + hydrogen atom ([H])	496
C-C	isopropyl radical (C[CH]C) + NCc1cs[c]n1	429
C-H	[CH2]C(C)c1nc(CN)cs1 + hydrogen atom ([H])	429
N-H	CC(C)c1nc(C[NH])cs1 + hydrogen atom ([H])	420
C-C	CC(C)c1n[c]cs1 + [CH2]N	414
C-H	C[C](C)c1nc(CN)cs1 + hydrogen atom ([H])	348
C-H	CC(C)c1nc([CH]N)cs1 + hydrogen atom ([H])	336
C-C	methyl radical ([CH3]) + C[CH]c1nc(CN)cs1	315
C-N	[CH2]c1csc(C(C)C)n1 + amino radical ([NH2])	311

CC(C)c1nc(CO)cs1

bond	radicals formed	bond dissociation enthalpy (kJ/mol)
C-H	CC(C)c1nc(CO)[c]s1 + hydrogen atom ([H])	497
O-H	CC(C)c1nc(C[O])cs1 + hydrogen atom ([H])	442
C-C	isopropyl radical (C[CH]C) + OCc1cs[c]n1	431
C-C	CC(C)c1n[c]cs1 + [CH2]O	430
C-H	[CH2]C(C)c1nc(CO)cs1 + hydrogen atom ([H])	426
C-H	C[C](C)c1nc(CO)cs1 + hydrogen atom ([H])	347
C-O	[CH2]c1csc(C(C)C)n1 + hydroxyl radical ([OH])	345
C-H	CC(C)c1nc([CH]O)cs1 + hydrogen atom ([H])	342
C-C	methyl radical ([CH3]) + C[CH]c1nc(CO)cs1	315

CC(C)c1nc(Cc2ccccc2)cs1

bond	radicals formed	bond dissociation enthalpy (kJ/mol)
C-H	CC(C)c1nc(Cc2ccccc2)[c]s1 + hydrogen atom ([H])	498
C-H	CC(C)c1nc(Cc2cc[c]cc2)cs1 + hydrogen atom ([H])	472
C-H	CC(C)c1nc(Cc2[c]cccc2)cs1 + hydrogen atom ([H])	472
C-H	CC(C)c1nc(Cc2c[c]ccc2)cs1 + hydrogen atom ([H])	471
C-H	[CH2]C(C)c1nc(Cc2ccccc2)cs1 + hydrogen atom ([H])	429
C-C	isopropyl radical (C[CH]C) + [c]1nc(Cc2ccccc2)cs1	428
C-C	CC(C)c1n[c]cs1 + benzyl radical ([CH2]c1ccccc1)	395
C-C	[CH2]c1csc(C(C)C)n1 + phenyl radical ([c]1ccccc1)	384
C-H	C[C](C)c1nc(Cc2ccccc2)cs1 + hydrogen atom ([H])	350
C-H	CC(C)c1nc([CH]c2ccccc2)cs1 + hydrogen atom ([H])	348
C-C	methyl radical ([CH3]) + C[CH]c1nc(Cc2ccccc2)cs1	315

CC(C)c1nc(N(C)C)cs1

bond	radicals formed	bond dissociation enthalpy (kJ/mol)
C-H	CC(C)c1nc(N(C)C)[c]s1 + hydrogen atom ([H])	467
C-C	isopropyl radical (C[CH]C) + CN(C)c1cs[c]n1	429
C-H	[CH2]C(C)c1nc(N(C)C)cs1 + hydrogen atom ([H])	426
C-N	CC(C)c1n[c]cs1 + C[N]C	417
C-H	[CH2]N(C)c1csc(C(C)C)n1 + hydrogen atom ([H])	385
C-H	C[C](C)c1nc(N(C)C)cs1 + hydrogen atom ([H])	343
C-C	methyl radical ([CH3]) + C[CH]c1nc(N(C)C)cs1	310
C-N	C[N]c1csc(C(C)C)n1 + methyl radical ([CH3])	291

CC(C)c1nc([N+](=O)[O-])cs1

bond	radicals formed	bond dissociation enthalpy (kJ/mol)
C-H	CC(C)c1nc([N+](=O)[O-])[c]s1 + hydrogen atom ([H])	505
C-C	isopropyl radical (C[CH]C) + O=[N+]([O-])c1cs[c]n1	440
C-H	[CH2]C(C)c1nc([N+](=O)[O-])cs1 + hydrogen atom ([H])	427
C-H	C[C](C)c1nc([N+](=O)[O-])cs1 + hydrogen atom ([H])	348
C-C	methyl radical ([CH3]) + C[CH]c1nc([N+](=O)[O-])cs1	317
C-N	CC(C)c1n[c]cs1 + O=[N+][O-]	299